# Calculated isomers (gas phase, 298.15 K)

## C9H13ClN3OP (±1 kJ/mol)

| isomer | relative enthalpy (kJ/mol) |
| --- | --- |
| C/C=C/c1n[nH]c([P@](C)CC(=O)CCl)n1 | 0.0 |
| C/C=C\c1n[nH]c([P@](C)CC(=O)CCl)n1 | 6.3 |

## C9H14O2 (±0.9 kJ/mol)

| isomer | relative enthalpy (kJ/mol) |
| --- | --- |
| CC(C)C/C=C/C(=O)CC=O | 0.0 |
| CC(C)C/C=C\C(=O)CC=O | 12.7 |

## C13H11NO2 (±1.1 kJ/mol)

| isomer | relative enthalpy (kJ/mol) |
| --- | --- |
| CC(=O)c1cc(/C=N/O)c2ccccc2c1 | 0.0 |
| CC(=O)c1cc(/C=N\O)c2ccccc2c1 | 10.8 |

## C9H7NO (±0.9 kJ/mol)

| isomer | relative enthalpy (kJ/mol) |
| --- | --- |
| N#C/C=C\C=C\c1ccco1 | 0.0 |
| N#C/C=C/C=C/c1ccco1 | 0.4 |
| N#C/C=C\C=C/c1ccco1 | 6.7 |
| N#C/C=C/C=C\c1ccco1 | 7.7 |

## C5H10O5 (±1.9 kJ/mol)

| isomer | relative enthalpy (kJ/mol) |
| --- | --- |
| O=C(OCCO)[C@H](O)CO | 0.0 |
| CO[C@H](O)C(=O)OCCO | 29.7 |
| COCOCOCC(=O)O | 53.2 |
| COCOC(=O)[C@H](O)OC | 60.4 |

## C7H11NS (±0.8 kJ/mol)

| isomer | relative enthalpy (kJ/mol) |
| --- | --- |
| N#C[C@H]1CCC[C@H](S)C1 | 0.0 |
| N#C[C@H]1CCC[C@@H](S)C1 | 0.3 |